## Computed enthalpies of homolysis (isolated molecules, 298.15 K, from a machine-learned potential, ±0.5 kcal/mol)

### CSCC(=O)CC(=O)O

| bond | radicals formed | enthalpy of homolysis (kcal/mol) |
| --- | --- | --- |
| C-S | [CH3] (methyl radical) + O=C(O)CC(=O)C[S] | 75.0 |
| C-S | C[S] + [CH2]C(=O)CC(=O)O | 68.2 |
| C-C | [CH2]SC + O=[C]CC(=O)O | 78.3 |
| C-C | CSC[C]=O + [CH2]C(=O)O | 79.5 |
| C-C | [CH2]C(=O)CSC + O=[C]O | 85.4 |
| C-O | CSCC(=O)C[C]=O + [OH] (hydroxyl radical) | 109.2 |
| C-H | [CH2]SCC(=O)CC(=O)O + [H] (hydrogen atom) | 94.6 |
| C-H | CS[CH]C(=O)CC(=O)O + [H] (hydrogen atom) | 85.1 |
| C-H | CSCC(=O)[CH]C(=O)O + [H] (hydrogen atom) | 91.4 |
| O-H | CSCC(=O)CC([O])=O + [H] (hydrogen atom) | 110.8 |

### CSCC(=O)CC(C)(C)C

| bond | radicals formed | enthalpy of homolysis (kcal/mol) |
| --- | --- | --- |
| C-S | [CH3] (methyl radical) + CC(C)(C)CC(=O)C[S] | 75.6 |
| C-S | C[S] + [CH2]C(=O)CC(C)(C)C | 67.9 |
| C-C | [CH2]SC + CC(C)(C)C[C]=O | 75.7 |
| C-C | CSC[C]=O + [CH2]C(C)(C)C | 84.7 |
| C-C | [CH2]C(=O)CSC + C[C](C)C (tert-butyl radical) | 80.6 |
| C-C | CSCC(=O)C[C](C)C + [CH3] (methyl radical) | 86.2 |
| C-H | [CH2]SCC(=O)CC(C)(C)C + [H] (hydrogen atom) | 94.6 |
| C-H | CS[CH]C(=O)CC(C)(C)C + [H] (hydrogen atom) | 84.5 |
| C-H | CSCC(=O)[CH]C(C)(C)C + [H] (hydrogen atom) | 92.1 |
| C-H | [CH2]C(C)(C)CC(=O)CSC + [H] (hydrogen atom) | 102.3 |

### CSCC(=O)CC(N)=O

| bond | radicals formed | enthalpy of homolysis (kcal/mol) |
| --- | --- | --- |
| C-S | [CH3] (methyl radical) + NC(=O)CC(=O)C[S] | 75.7 |
| C-S | C[S] + [CH2]C(=O)CC(N)=O | 67.3 |
| C-C | [CH2]SC + NC(=O)C[C]=O | 77.9 |
| C-C | CSC[C]=O + [CH2]C(N)=O | 82.0 |
| C-C | [CH2]C(=O)CSC + N[C]=O | 81.9 |
| C-N | CSCC(=O)C[C]=O + [NH2] (amino radical) | 100.5 |
| C-H | [CH2]SCC(=O)CC(N)=O + [H] (hydrogen atom) | 94.8 |
| C-H | CS[CH]C(=O)CC(N)=O + [H] (hydrogen atom) | 83.3 |
| C-H | CSCC(=O)[CH]C(N)=O + [H] (hydrogen atom) | 90.7 |
| N-H | CSCC(=O)CC([NH])=O + [H] (hydrogen atom) | 114.2 |

### CSCC(=O)CC1CC1

| bond | radicals formed | enthalpy of homolysis (kcal/mol) |
| --- | --- | --- |
| C-S | [CH3] (methyl radical) + O=C(C[S])CC1CC1 | 75.5 |
| C-S | C[S] + [CH2]C(=O)CC1CC1 | 68.4 |
| C-C | [CH2]SC + O=[C]CC1CC1 | 76.8 |
| C-C | CSC[C]=O + [CH2]C1CC1 | 82.0 |
| C-C | [CH2]C(=O)CSC + [CH]1CC1 | 92.8 |
| C-H | [CH2]SCC(=O)CC1CC1 + [H] (hydrogen atom) | 94.6 |
| C-H | CS[CH]C(=O)CC1CC1 + [H] (hydrogen atom) | 85.7 |
| C-H | CSCC(=O)[CH]C1CC1 + [H] (hydrogen atom) | 87.9 |
| C-H | CSCC(=O)C[C]1CC1 + [H] (hydrogen atom) | 106.7 |
| C-H | CSCC(=O)CC1[CH]C1 + [H] (hydrogen atom) | 108.7 |

### CSCC(=O)CF

| bond | radicals formed | enthalpy of homolysis (kcal/mol) |
| --- | --- | --- |
| C-S | [CH3] (methyl radical) + O=C(CF)C[S] | 75.4 |
| C-S | C[S] + [CH2]C(=O)CF | 66.5 |
| C-C | [CH2]SC + O=[C]CF | 77.8 |
| C-C | CSC[C]=O + [CH2]F | 83.7 |
| C-F | [CH2]C(=O)CSC + [F] (fluorine atom) | 103.8 |
| C-H | [CH2]SCC(=O)CF + [H] (hydrogen atom) | 94.7 |
| C-H | CS[CH]C(=O)CF + [H] (hydrogen atom) | 82.9 |
| C-H | CSCC(=O)[CH]F + [H] (hydrogen atom) | 90.9 |

### CSCC(=O)CN

| bond | radicals formed | enthalpy of homolysis (kcal/mol) |
| --- | --- | --- |
| C-S | [CH3] (methyl radical) + NCC(=O)C[S] | 75.5 |
| C-S | C[S] + [CH2]C(=O)CN | 67.8 |
| C-C | [CH2]SC + NC[C]=O | 76.2 |
| C-C | CSC[C]=O + [CH2]N | 78.1 |
| C-N | [CH2]C(=O)CSC + [NH2] (amino radical) | 80.4 |
| C-H | [CH2]SCC(=O)CN + [H] (hydrogen atom) | 95.4 |
| C-H | CS[CH]C(=O)CN + [H] (hydrogen atom) | 85.2 |
| C-H | CSCC(=O)[CH]N + [H] (hydrogen atom) | 76.3 |
| N-H | CSCC(=O)C[NH] + [H] (hydrogen atom) | 100.5 |

### CSCC(=O)CNC(C)=O

| bond | radicals formed | enthalpy of homolysis (kcal/mol) |
| --- | --- | --- |
| C-S | [CH3] (methyl radical) + CC(=O)NCC(=O)C[S] | 75.7 |
| C-S | C[S] + [CH2]C(=O)CNC(C)=O | 67.2 |
| C-C | [CH2]SC + CC(=O)NC[C]=O | 78.9 |
| C-C | CSC[C]=O + [CH2]NC(C)=O | 79.3 |
| C-N | [CH2]C(=O)CSC + CC([NH])=O | 90.7 |
| C-N | CSCC(=O)C[NH] + C[C]=O (acetyl radical) | 97.2 |
| C-C | CSCC(=O)CN[C]=O + [CH3] (methyl radical) | 89.1 |
| C-H | [CH2]SCC(=O)CNC(C)=O + [H] (hydrogen atom) | 94.8 |
| C-H | CS[CH]C(=O)CNC(C)=O + [H] (hydrogen atom) | 84.3 |
| C-H | CSCC(=O)[CH]NC(C)=O + [H] (hydrogen atom) | 81.0 |
| N-H | CSCC(=O)C[N]C(C)=O + [H] (hydrogen atom) | 109.6 |
| C-H | [CH2]C(=O)NCC(=O)CSC + [H] (hydrogen atom) | 98.5 |

### CSCC(=O)COP(=O)(O)O

| bond | radicals formed | enthalpy of homolysis (kcal/mol) |
| --- | --- | --- |
| C-S | [CH3] (methyl radical) + O=C(C[S])COP(=O)(O)O | 76.3 |
| C-S | C[S] + [CH2]C(=O)COP(=O)(O)O | 67.9 |
| C-C | [CH2]SC + O=[C]COP(=O)(O)O | 80.3 |
| C-C | CSC[C]=O + [CH2]OP(=O)(O)O | 87.2 |
| C-O | [CH2]C(=O)CSC + [O]P(=O)(O)O | 89.0 |
| O-P | CSCC(=O)C[O] + O=[P](O)O | 115.6 |
| O-P | CSCC(=O)CO[P](=O)O + [OH] (hydroxyl radical) | 126.9 |
| C-H | [CH2]SCC(=O)COP(=O)(O)O + [H] (hydrogen atom) | 96.3 |
| C-H | CS[CH]C(=O)COP(=O)(O)O + [H] (hydrogen atom) | 83.5 |
| C-H | CSCC(=O)[CH]OP(=O)(O)O + [H] (hydrogen atom) | 88.0 |
| O-H | CSCC(=O)COP([O])(=O)O + [H] (hydrogen atom) | 117.5 |